## Enthalpies of isomers, calculated (gas phase, 298.15 K, from a machine-learned potential, ±0.3 kcal/mol)

### C12H12BCl2N3O4S

isomer: relative enthalpy (kcal/mol)
O=S(=O)(c1nc(Cl)nc2ncccc12)[C@@]1(B(O)O)CC[C@H]1CCl: 0.0
O=S(=O)(c1nc(Cl)nc2ncccc12)[C@@]1(B(O)O)CC[C@@H]1CCl: 3.5

### C10H12N12OS

CC(=O)Nc1n[nH]nc1/N=N/c1nc(C)nn1CNc1ncns1: 0.0
CC(=O)Nc1n[nH]nc1/N=N\c1nc(C)nn1CNc1ncns1: 15.6

### C12H22O2

CC(=O)O[C@@H]1CCC[C@H](C(C)(C)C)C1: 0.0
CC(=O)O[C@@H]1CCC[C@@H](C(C)(C)C)C1: 0.4